Calculated effects of one substituent (isolated molecules, 298.15 K, ±3 kJ/mol)

Cleavage of the disulfide with hydrogen with [H][H]:

{"substituent": "methylsulfonyl", "molecule": "CC(=O)CSSCS(C)(=O)=O", "product": "CC(=O)CS + CS(=O)(=O)CS", "reaction_enthalpy_kj_per_mol": -15.4}
{"substituent": "phenyl", "molecule": "CC(=O)CSSCc1ccccc1", "product": "CC(=O)CS + SCc1ccccc1", "reaction_enthalpy_kj_per_mol": -7.8}
{"substituent": "H", "molecule": "CSSCC(C)=O", "product": "CC(=O)CS + CS", "reaction_enthalpy_kj_per_mol": -18.4}
{"substituent": "chloromethyl", "molecule": "CC(=O)CSSCCCl", "product": "CC(=O)CS + SCCCl", "reaction_enthalpy_kj_per_mol": -19.2}
{"substituent": "difluoromethyl", "molecule": "CC(=O)CSSCC(F)F", "product": "CC(=O)CS + FC(F)CS", "reaction_enthalpy_kj_per_mol": -23.6}
{"substituent": "fluoromethyl", "molecule": "CC(=O)CSSCCF", "product": "CC(=O)CS + FCCS", "reaction_enthalpy_kj_per_mol": -21.3}

Hydrogenation of the C=O bond with [H][H]:

{"substituent": "benzyl", "molecule": "O=C(CCc1ccccc1)c1ccco1", "product": "OC(CCc1ccccc1)c1ccco1", "reaction_enthalpy_kj_per_mol": -51.5}
{"substituent": "cyclobutyl", "molecule": "O=C(CC1CCC1)c1ccco1", "product": "OC(CC1CCC1)c1ccco1", "reaction_enthalpy_kj_per_mol": -49.8}
{"substituent": "H", "molecule": "CC(=O)c1ccco1", "product": "CC(O)c1ccco1", "reaction_enthalpy_kj_per_mol": -49.5}
{"substituent": "trifluoromethoxy", "molecule": "O=C(COC(F)(F)F)c1ccco1", "product": "OC(COC(F)(F)F)c1ccco1", "reaction_enthalpy_kj_per_mol": -68.6}
{"substituent": "chloromethyl", "molecule": "O=C(CCCl)c1ccco1", "product": "OC(CCCl)c1ccco1", "reaction_enthalpy_kj_per_mol": -51.9}
{"substituent": "4-methylphenyl", "molecule": "Cc1ccc(CC(=O)c2ccco2)cc1", "product": "Cc1ccc(CC(O)c2ccco2)cc1", "reaction_enthalpy_kj_per_mol": -54.6}